# Geometry of C=C[C@@H](C)S/C=C\C1CCC1, C10H16S (calculated, isolated molecules, Å, at the energy minimum)

27
C10H16S
C -0.728 0.884 -1.785
H -1.534 2.315 -4.433
C 0.351 -0.848 2.524
C 0.128 -0.274 -1.429
C 1.872 -2.814 2.313
C -1.514 2.129 -3.362
H -1.500 -0.044 -3.602
H 1.042 -3.458 2.050
C 0.587 -0.572 -0.207
C -0.138 2.014 -2.673
H -1.166 1.322 -0.886
C 1.682 -1.520 2.571
H 1.222 -1.435 -0.047
S 0.309 0.420 1.209
H 0.012 -0.847 4.649
H 0.610 1.609 -3.355
H 2.523 -0.884 2.825
H 2.854 -3.261 2.364
H 0.427 -0.926 -2.244
H -2.146 2.860 -2.861
H 0.272 2.887 -2.169
H -0.928 0.374 3.774
H -0.426 -1.580 2.301
C 0.036 -0.129 3.830
C -1.818 0.698 -2.869
H -2.828 0.464 -2.537
H 0.801 0.616 4.048

Rotational constants (GHz): 2.315, 0.384, 0.355